Reaction thermochemistry, computed (isolated molecules, 298.15 K, ±0.6 kcal/mol)

reaction: heat of reaction (kcal/mol)
Fc1ccc(C=CC[SiH3])cc1 + nitric acid (O[N+](=O)[O-]) → O=[N+]([O-])c1cc(C=CC[SiH3])ccc1F + water (O): -23.5
Fc1ccc(C=CC[SiH3])cc1 + methane (C) → C=CC[SiH3] + Cc1ccc(F)cc1: 7.0
Fc1ccc(C=CC[SiH3])cc1 + chlorine (ClCl) → Fc1ccc(C=CC([SiH3])Cl)cc1 + hydrogen chloride (Cl): -27.0
Fc1ccc(C=CC[SiH3])cc1 + hydrogen chloride (Cl) → Fc1ccc(C(Cl)CC[SiH3])cc1: -11.3
Fc1ccc(C=CC[SiH3])cc1 + methane (C) → CC=Cc1ccc(F)cc1 + C[SiH3]: 0.8
Fc1ccc(C=CC[SiH3])cc1 + chlorine (ClCl) → Fc1ccc(C=CC[SiH3])cc1Cl + hydrogen chloride (Cl): -26.8
Fc1ccc(C=CC[SiH3])cc1 + chlorine (ClCl) → Fc1ccc(C=CC[SiH3])c(Cl)c1 + hydrogen chloride (Cl): -28.4
Fc1ccc(C=CC[SiH3])cc1 + water (O) → OC(C[SiH3])Cc1ccc(F)cc1: -8.8
NCC=CC[SiH3] + hydrogen ([H][H]) → NCCCC[SiH3]: -26.9
NCC=CC[SiH3] + methane (C) → C=CCN + CC[SiH3]: 6.1
NCC=CC[SiH3] + water (O) → NCCC(O)C[SiH3]: -13.3
NCC=CC[SiH3] + chlorine (ClCl) → NC(Cl)C=CC[SiH3] + hydrogen chloride (Cl): -35.4
NCC=CC[SiH3] + hydrogen chloride (Cl) → NCC(Cl)CC[SiH3]: -15.9
NCC=CC[SiH3] + chlorine (ClCl) → NCC=CC([SiH3])Cl + hydrogen chloride (Cl): -27.2
NCC=CC[SiH3] + methane (C) → CC=CC[SiH3] + methylamine (CN): 4.2
NCC=CC[SiH3] + water (O) → NCC(O)CC[SiH3]: -12.3